Computed geometry (gas phase, Å, at the energy minimum)

26
C9H15OP
C -0.368 4.047 1.127
C 0.028 -2.234 -1.557
H -0.320 1.477 3.877
H 1.574 -3.428 -2.377
H -1.950 -4.162 -1.844
H -1.236 4.603 1.482
H 1.987 -1.479 -1.026
C -0.374 2.461 3.416
H -1.035 -2.071 -1.449
H 1.955 2.315 1.634
H -1.251 2.975 3.811
C 0.922 -1.303 -0.906
P -0.548 2.277 1.594
H 0.534 4.488 1.555
H 0.519 3.029 3.681
C 0.510 -3.266 -2.271
O -0.187 -4.211 -2.932
C 0.519 -0.247 -0.172
C 1.454 0.655 0.464
C -1.597 -4.094 -2.874
H 2.505 0.427 0.307
H -0.326 4.135 0.043
H -1.924 -3.147 -3.306
H -0.540 -0.055 -0.039
C 1.140 1.728 1.217
H -1.993 -4.920 -3.454

Structure: CO/C=C/C=C/C=C\P(C)C

26
C9H15OP
C 1.386 3.945 0.319
H 2.097 4.640 -0.128
P 1.914 2.221 -0.049
H 4.177 2.837 0.581
C 0.775 1.324 1.033
C -1.862 -3.245 -2.861
H 1.334 4.134 1.393
C 0.041 0.287 0.589
H 3.824 1.165 1.022
H -1.062 -1.627 -1.105
H -2.104 -3.864 -3.717
H 0.146 0.001 -0.452
H -0.948 -0.164 2.454
C -1.663 -2.075 -0.327
C -2.441 -3.139 -0.593
H -0.790 -3.289 -2.664
H 0.685 1.626 2.076
C -0.873 -0.470 1.418
H 0.408 4.128 -0.122
O -2.595 -3.774 -1.770
H 3.211 2.492 2.028
C 3.421 2.176 1.005
C -1.622 -1.517 1.007
H -2.259 -1.998 1.741
H -3.046 -3.601 0.176
H -2.153 -2.212 -3.055

Structure: CO/C=C/C=C\C=C\P(C)C

19
C7H10OS
H -2.722 -0.421 -0.550
H 3.109 0.963 -0.167
C 3.462 -0.070 -0.166
H 3.123 -0.568 0.743
H -0.664 0.506 1.584
C -1.732 -0.197 -0.172
H 0.989 0.148 0.277
C 1.667 -0.856 -1.451
O 3.003 -0.756 -1.317
H 4.545 -0.089 -0.214
C -2.656 0.982 1.820
C 0.718 -0.387 -0.621
H -2.467 1.402 2.799
S -4.345 1.119 1.384
C -0.681 -0.586 -0.928
H 1.410 -1.387 -2.357
H -0.895 -1.096 -1.861
C -1.639 0.451 1.117
H -4.224 0.843 0.082

Structure: CO/C=C/C=C\C=C/S